Tautomers, calculated (gas phase, 298.15 K, ±0.02 to 0.04 eV)

tautomer A                                tautomer B                                    ΔH (A to B) (eV)  ΔG (A to B) (eV)
CC(=O)c1cccnc1CN                          C=C(O)c1cccnc1CN                              0.285             0.330
CN(C)c1ccc2nc(C#N)[nH]c2c1                CN(C)c1ccc2[nH]c(C#N)nc2c1                    0.039             0.041
COC(=O)CNC(=O)OCCc1ccccc1                 COC(O)=CN=C(O)OCCc1ccccc1                     1.889             1.885
COC(=O)CNC(=O)OCCc1ccccc1                 COC(O)=CNC(=O)OCCc1ccccc1                     1.003             1.002
COC(=O)CNC(=O)OCCc1ccccc1                 COC(=O)CN=C(O)OCCc1ccccc1                     0.837             0.861
COC(=O)c1[nH]ncc1C                        COC(=O)c1n[nH]cc1C                            0.095             0.107
COC(=O)c1[nH]ncc1C                        COC(O)=C1N=NC=C1C                             1.395             1.411
COC(=O)c1[nH]ncc1C                        COC(=O)C1N=NC=C1C                             1.322             1.323
O=C(Cc1ccccc1)NC[N+](=O)[O-]              O=[N+]([O-])CN=C(O)Cc1ccccc1                  0.663             0.697
O=C(Cc1ccccc1)NC[N+](=O)[O-]              O=[N+]([O-])CNC(O)=Cc1ccccc1                  0.926             0.938
O=C(Cc1ccccc1)NC[N+](=O)[O-]              O=C(Cc1ccccc1)NC=[N+]([O-])O                  0.458             0.451
O=C(Cc1ccccc1)NC[N+](=O)[O-]              [O-][N+](O)=CNC(O)=Cc1ccccc1                  1.346             1.331
CN(C)C(OC(=O)c1nnno1)C(=O)O               CN(C)C(OC(=O)c1nnno1)=C(O)O                   1.047             1.024
CC(=O)CC(=O)Nc1cccc(N)c1                  C=C(O)C=C(O)Nc1cccc(N)c1                      1.278             1.301
CC(=O)CC(=O)Nc1cccc(N)c1                  CC(O)=CC(O)=Nc1cccc(N)c1                      0.458             0.493
CC(=O)CC(=O)Nc1cccc(N)c1                  CC(O)=CC(=O)Nc1cccc(N)c1                      -0.039            0.001
CC(=O)CC(=O)Nc1cccc(N)c1                  CC(=O)C=C(O)Nc1cccc(N)c1                      0.225             0.240
CC(=O)Nc1ncc(S(C)(=O)=O)cc1CCCC1CCCCC1Br  C=C(O)Nc1ncc(S(C)(=O)=O)cc1CCCC1CCCCC1Br      0.767             0.803
CC(=O)Nc1ncc(S(C)(=O)=O)cc1CCCC1CCCCC1Br  C=C(O)N=c1[nH]cc(S(C)(=O)=O)cc1CCCC1CCCCC1Br  1.188             1.209
CC(=O)Nc1ncc(S(C)(=O)=O)cc1CCCC1CCCCC1Br  CC(O)=Nc1ncc(S(C)(=O)=O)cc1CCCC1CCCCC1Br      0.093             0.097